# Reaction enthalpies from bond strengths (computed, gas phase, 298.15 K, bond dissociation enthalpies in kcal/mol, from a machine-learned potential, ±0.5 kcal/mol)

COCc1nn[nH]n1 + ammonia, N → COC(N)c1nn[nH]n1 + hydrogen, [H][H]: ΔH 10.6 kcal/mol
  broken: C-H in COCc1nn[nH]n1 86.9, N-H in ammonia, N 107.2
  formed: C-N in COC(N)c1nn[nH]n1 79.4, H-H in hydrogen, [H][H] 104.1

COCn1ccnc1 + water, O → OCn1ccnc1 + methanol, CO: ΔH 5.9 kcal/mol
  broken: C-O in COCn1ccnc1 82.7, O-H in water, O 118.6
  formed: C-O in OCn1ccnc1 90.7, O-H in methanol, CO 104.7